Reaction thermochemistry (computed, gas phase, 298.15 K, from a machine-learned potential, ±3 kJ/mol):

| reaction | heat of reaction (kJ/mol) | Gibbs energy of reaction (kJ/mol) | log10 K |
| --- | --- | --- | --- |
| CC(=O)C(C)=O + O=CF = CC(=O)C(=O)C(=O)F + C | 23.0 | 29.2 | -5.1 |
| CC(O)(O)C(=O)C(=O)F = CC(=O)C(=O)C(=O)F + O | 37.6 | -15.4 | 2.7 |
| COC(O)(C(C)=O)C(=O)F = CC(=O)C(=O)C(=O)F + CO | 79.2 | 22.9 | -4.0 |
| CC(=O)C(O)C(=O)F = CC(=O)C(=O)C(=O)F + [H][H] | 117.9 | 79.0 | -13.8 |
| CC(=O)C(O)(O)C(=O)S(C)=O = CC(=O)C(=O)C(=O)S(C)=O + O | 66.0 | 14.5 | -2.5 |
| CC(=O)C(O)(C#N)C(=O)S(C)=O = CC(=O)C(=O)C(=O)S(C)=O + C#N | 71.9 | 22.1 | -3.9 |
| CN=C(C(C)=O)C(=O)S(C)=O + O = CC(=O)C(=O)C(=O)S(C)=O + CN | 38.6 | 32.4 | -5.7 |
| CC(O)C(=O)C(=O)S(C)=O = CC(=O)C(=O)C(=O)S(C)=O + [H][H] | 91.6 | 50.9 | -8.9 |